A relaxed molecule: calculated positions (Å); atoms in the order of the SMILES, hydrogens last

atom x y z
C1 -1.233 -1.398 1.567
C2 -1.943 -0.238 0.901
C3 -2.458 0.766 1.915
C4 -3.463 1.742 1.362
F5 -2.975 2.487 0.367
F6 -3.882 2.581 2.317
F7 -4.546 1.111 0.887
O8 -1.007 0.473 0.066
C9 -0.815 -0.034 -1.164
O10 -1.410 -0.984 -1.604
C11 0.283 0.707 -1.884
C12 1.620 0.148 -1.459
C13 2.047 -1.087 -1.948
C14 3.257 -1.636 -1.543
C15 4.029 -0.930 -0.638
F16 5.201 -1.453 -0.241
C17 3.638 0.294 -0.131
C18 2.423 0.827 -0.548
H19 -0.423 -1.033 2.199
H20 -1.932 -1.963 2.181
H21 -0.821 -2.063 0.813
H22 -2.752 -0.602 0.270
H23 -1.629 1.333 2.337
H24 -2.959 0.238 2.725
H25 0.128 0.565 -2.951
H26 0.224 1.766 -1.646
H27 1.424 -1.626 -2.651
H28 3.601 -2.589 -1.916
H29 4.274 0.812 0.572
H30 2.099 1.782 -0.157

Bonds of each atom but hydrogen, with their lengths:
C1: C2 1.514, H19 1.090, H20 1.088, H21 1.087
C2: C1 1.514, C3 1.517, O8 1.442, H22 1.089
C3: C2 1.517, C4 1.506, H23 1.089, H24 1.089
C4: C3 1.506, F5 1.335, F6 1.338, F7 1.340
F5: C4 1.335
F6: C4 1.338
F7: C4 1.340
O8: C2 1.442, C9 1.344
C9: O8 1.344, O10 1.204, C11 1.508
O10: C9 1.204
C11: C9 1.508, C12 1.510, H25 1.088, H26 1.087
C12: C11 1.510, C13 1.395, C18 1.391
C13: C12 1.395, C14 1.389, H27 1.083
C14: C13 1.389, C15 1.383, H28 1.080
C15: C14 1.383, F16 1.343, C17 1.381
F16: C15 1.343
C17: C15 1.381, C18 1.391, H29 1.080
C18: C12 1.391, C17 1.391, H30 1.082

Double bond: C9=O10
Aromatic bonds: C12:C13, C12:C18, C13:C14, C14:C15, C15:C17, C17:C18

C2 [C@@H]: H22, C3, O8 clockwise seen from C1

SMILES: C[C@@H](CC(F)(F)F)OC(=O)Cc1ccc(F)cc1